Torsional energies, calculated (gas phase, the rest relaxed at each angle, atoms numbered as in the SMILES, hydrogens last, from a machine-learned potential, ±0.4 kJ/mol):

S/C=C/c1cccs1:

C2-C3-C4-C5 angle (degrees),relative energy (kJ/mol)
0,5.3
15,3.9
30,4.4
45,6.6
60,10.4
75,14.3
90,16.6
105,15.3
120,11.0
135,6.0
150,2.1
165,0.0
180,0.3
195,0.0
210,2.1
225,6.0
240,11.0
255,15.3
270,16.6
285,14.3
300,10.4
315,6.6
330,4.4
345,3.9

CS(=O)(=O)C1=C[C@@H](F)C1:

C1-S2-C5-C6 angle (degrees),relative energy (kJ/mol)
0,3.7
15,4.7
30,6.8
45,8.8
60,9.3
75,7.5
90,5.1
105,3.4
120,3.4
135,5.3
150,8.6
165,12.4
180,13.2
195,9.1
210,4.4
225,1.2
240,0.0
255,0.9
270,3.4
285,6.6
300,8.5
315,7.9
330,5.9
345,4.2

FC(F)(F)c1ccc(CBr)cc1:

C7-C8-C9-Br10 angle (degrees),relative energy (kJ/mol)
0,7.4
15,6.9
30,5.6
45,3.7
60,1.8
75,0.5
90,0.0
105,0.5
120,1.7
135,3.4
150,5.2
165,6.8
180,7.4
195,6.8
210,5.2
225,3.4
240,1.7
255,0.5
270,0.0
285,0.5
300,1.8
315,3.7
330,5.6
345,6.9